Bonds broken and formed, computed (isolated molecules, 298.15 K, bond dissociation enthalpies in kJ/mol, ±2 kJ/mol):

C#Cc1ccc(C)s1 + hydrogen fluoride, F -> C#Cc1ccc(F)s1 + methane, C
Broken: C-C in C#Cc1ccc(C)s1 453, F-H in hydrogen fluoride, F 570
Formed: C-F in C#Cc1ccc(F)s1 517, C-H in methane, C 438
ΔH = 1023 - 955 = 68 kJ/mol

C=C(C1CC1)S(C)=O + ammonia, N -> C=C(C1CC1)S(=O)CN + hydrogen, [H][H]
Broken: C-H in C=C(C1CC1)S(C)=O 425, N-H in ammonia, N 449
Formed: C-N in C=C(C1CC1)S(=O)CN 376, H-H in hydrogen, [H][H] 435
ΔH = 874 - 811 = 63 kJ/mol

C#CCC(=C)C1CO1 + chloromethane, CCl -> isopropenyloxirane, C=C(C)C1CO1 + chloromethylacetylene, C#CCCl
Broken: C-C in C#CCC(=C)C1CO1 369, C-Cl in chloromethane, CCl 350
Formed: C-C in isopropenyloxirane, C=C(C)C1CO1 420, C-Cl in chloromethylacetylene, C#CCCl 291
ΔH = 719 - 711 = 8 kJ/mol

CSC1CCN(C(=O)O)C(=O)C1 + ammonia, N -> NC(=O)O + CSC1CCNC(=O)C1
Broken: C-N in CSC1CCN(C(=O)O)C(=O)C1 438, N-H in ammonia, N 449
Formed: C-N in NC(=O)O 435, N-H in CSC1CCNC(=O)C1 451
ΔH = 887 - 886 = 1 kJ/mol

C#CCCC(Br)c1ccco1 + chloromethane, CCl -> methane, C + C#CCC(Cl)C(Br)c1ccco1
Broken: H-C in C#CCCC(Br)c1ccco1 418, C-Cl in chloromethane, CCl 350
Formed: H-C in methane, C 438, C-Cl in C#CCC(Cl)C(Br)c1ccco1 347
ΔH = 768 - 785 = -17 kJ/mol

CN(C)CC(=O)C=CCCc1ccccc1 + hydrogen, [H][H] -> CC(=O)C=CCCc1ccccc1 + dimethylamine, CNC
Broken: C-N in CN(C)CC(=O)C=CCCc1ccccc1 314, H-H in hydrogen, [H][H] 435
Formed: C-H in CC(=O)C=CCCc1ccccc1 407, N-H in dimethylamine, CNC 393
ΔH = 749 - 800 = -51 kJ/mol